Calculated tautomeric equilibria (gas phase, 298.15 K, from a machine-learned potential, ±2 kJ/mol)

tautomer A: tautomer B, ΔH (A to B) (kJ/mol), ΔG (A to B) (kJ/mol), B at equilibrium (%)
- C=C(O)Nc1ccnc(C=O)c1: CC(=O)Nc1ccnc(C=O)c1, -99, -102, >99
- CC(O)=Nc1ccnc(C=O)c1: CC(=O)Nc1ccnc(C=O)c1, -43, -45, >99
- C=C(O)N=c1cc[nH]c(C=O)c1: CC(=O)Nc1ccnc(C=O)c1, -137, -141, >99
- CC(=O)N=c1cc[nH]c(C=O)c1: CC(=O)Nc1ccnc(C=O)c1, -64, -66, >99
- C=C(O)N=c1cc[nH]c(CN)c1: CC(=O)Nc1ccnc(CN)c1, -134, -138, >99
- CC(=O)N=c1cc[nH]c(CN)c1: CC(=O)Nc1ccnc(CN)c1, -58, -60, >99
- C=C(O)Nc1ccnc(CN)c1: CC(=O)Nc1ccnc(CN)c1, -99, -102, >99
- CC(O)=Nc1ccnc(CN)c1: CC(=O)Nc1ccnc(CN)c1, -47, -49, >99